Conformers of N[C@H]1CC[C@H](Sc2ccccc2F)[C@@H]2CCC[C@@H]2C1 (computed, isolated molecules, atoms numbered as in the SMILES, hydrogens last, from a machine-learned potential, ±0.1 kcal/mol)

| conformer | shape | energy above the lowest (kcal/mol) |
| --- | --- | --- |
| 1 | H20-N1-C2-C3 179°; C4-C5-S6-C7 -175°; C5-S6-C7-C8 127° | 0.00 |
| 2 | H20-N1-C2-C3 179°; C4-C5-S6-C7 64°; C5-S6-C7-C8 -119° | 0.35 |
| 3 | H20-N1-C2-C3 59°; C4-C5-S6-C7 180°; C5-S6-C7-C8 120° | 0.81 |
| 4 | H20-N1-C2-C3 51°; C4-C5-S6-C7 67°; C5-S6-C7-C8 -115° | 1.22 |
| 5 | H20-N1-C2-C3 -63°; C4-C5-S6-C7 174°; C5-S6-C7-C8 -66° | 1.26 |